Heats of reaction, computed (gas phase, 298.15 K, machine-learned potential, ±3 kJ/mol):

reaction,heat of reaction (kJ/mol),ΔG (kJ/mol)
CC(C)(C)S(C)(=O)=O + chlorine (ClCl) -> CC(C)(C)S(=O)(=O)CCl + hydrogen chloride (Cl),-90.5,-87.4
CC(C)(C)S(C)(=O)=O + methane (C) -> ethane (CC) + CC(C)S(C)(=O)=O,22.5,16.4
CC(C)(C)S(C)(=O)=O + chlorine (ClCl) -> CC(C)(CCl)S(C)(=O)=O + hydrogen chloride (Cl),-110.8,-108.6
CCc1cc(O)on1 + nitric acid (O[N+](=O)[O-]) -> CCc1noc(O)c1[N+](=O)[O-] + water (O),-132.8,-122.6
CCc1cc(O)on1 + chlorine (ClCl) -> CCc1noc(O)c1Cl + hydrogen chloride (Cl),-103.2,-100.6
CCc1cc(O)on1 + methane (C) -> ethane (CC) + Cc1cc(O)on1,9.5,6.5
CCc1cc(O)on1 + chlorine (ClCl) -> CC(Cl)c1cc(O)on1 + hydrogen chloride (Cl),-120.2,-117.0
CCc1cc(O)on1 + chlorine (ClCl) -> Oc1cc(CCCl)no1 + hydrogen chloride (Cl),-116.7,-113.4
O=C1CC(C(F)(F)F)CCN1 + chlorine (ClCl) -> O=C1NCCC(C(F)(F)F)C1Cl + hydrogen chloride (Cl),-100.0,-95.6
O=C1CC(C(F)(F)F)CCN1 + chlorine (ClCl) -> O=C1CC(C(F)(F)F)C(Cl)CN1 + hydrogen chloride (Cl),-110.3,-107.0
O=C1CC(C(F)(F)F)CCN1 + methane (C) -> CC1CCNC(=O)C1 + fluoroform (FC(F)F),34.1,27.0